Enthalpies of isomers, calculated (isolated molecules, 298.15 K)

C14H22N6O (±1.3 kJ/mol):

isomer	enthalpy above the lowest of these (kJ/mol)
C[C@@H]1NCN[C@@H]2C[C@@H](NC(=O)c3ncncn3)CCC[C@@H]12	0
C[C@@H]1NCN[C@@H]2C[C@H](NC(=O)c3ncncn3)CCC[C@H]12	1
C[C@@H]1NCN[C@@H]2C[C@H](NC(=O)c3ncncn3)CCC[C@@H]12	4
C[C@@H]1NCN[C@H]2C[C@@H](NC(=O)c3ncncn3)CCC[C@@H]12	11

C11H11ClO (±2 kJ/mol):

isomer	enthalpy above the lowest of these (kJ/mol)
CC(=O)[C@@H]1C[C@H]1c1ccc(Cl)cc1	0
Cl/C=C(/Oc1ccccc1)C1CC1	114

C15H26O2S (±1.2 kJ/mol):

isomer	enthalpy above the lowest of these (kJ/mol)
C1C[C@@H](S[C@H]2CCCO2)CC[C@@H]2COCC[C@H]2C1	0
C1C[C@@H](S[C@@H]2CCCO2)CC[C@@H]2COCC[C@@H]2C1	6
C1C[C@@H](S[C@@H]2CCCO2)CC[C@H]2COCC[C@H]2C1	12
C1C[C@@H](S[C@H]2CCCO2)CC[C@@H]2COCC[C@@H]2C1	14

C11H16N4O (±3 kJ/mol):

isomer	enthalpy above the lowest of these (kJ/mol)
O=C(Cc1ccncn1)NC1CCNCC1	0
O=C(N[C@@H]1CCCCCN1)c1cncnc1	26
O=C(N[C@@H]1C[C@@H]2NCCC[C@@H]21)c1cnc[nH]1	52
C[C@H]1CC[C@H](NC(=O)c2cnncn2)CC1	66
Cc1nnc(C(C)C)c(CC[C@@H](O)C#N)n1	136
O=C(NC1CCCCCC1)c1ccnnn1	162
CC(C)(C)[C@@H](O)Cc1cnnc2c[nH]nc12	173
ON/C=C/c1ccc(N[C@@H]2CCCN2)nc1	242

C8H11NO5 (±1 kJ/mol):

isomer	enthalpy above the lowest of these (kJ/mol)
COC(=O)CC(=O)O/N=C\CC(C)=O	0
COC(=O)CC(=O)O/N=C/CC(C)=O	1

C10H18O3Si (±1 kJ/mol):

isomer	enthalpy above the lowest of these (kJ/mol)
C=CO[C@@H](/C=C/CC(=O)O)[Si](C)(C)C	0
C=CO[C@@H](/C=C\CC(=O)O)[Si](C)(C)C	2

C16H30F3NOSi (±1.3 kJ/mol):

isomer	enthalpy above the lowest of these (kJ/mol)
C[C@@H]([C@@H]1C[C@H]2C[C@@H](C(F)F)[C@@]2(C)N(C)[C@H]1OCF)[Si](C)(C)C	0
C[C@@H]([C@@H]1C[C@@H]2C[C@@H](C(F)F)[C@@]2(C)N(C)[C@@H]1OCF)[Si](C)(C)C	47
C[C@@H]([C@@H]1C[C@H]2C[C@H](C(F)F)[C@]2(C)N(C)[C@H]1OCF)[Si](C)(C)C	49
C[C@@H]([C@@H]1C[C@H]2C[C@@H](C(F)F)[C@]2(C)N(C)[C@@H]1OCF)[Si](C)(C)C	52

C16H22N4O (±4 kJ/mol):

isomer	enthalpy above the lowest of these (kJ/mol)
Cc1ccccc1NC(=O)Nc1cc(CC(C)C)n(C)n1	0
O=C(N[C@@H]1CCc2ncncc2C1)N[C@H]1[C@@H]2CCCC[C@@H]21	47
N[C@@H]1CCC[C@@H]2c3nc(C(=O)N[C@@H]4CCCN4)ccc3[C@H]12	109
c1nc2c(CC[C@@]34CCCC[C@H]3OCCC4)nncc2[nH]1	127
OCCc1cc2ccc(CN[C@@H]3CCCCN3)cc2nn1	178
CN(c1cc(O)cc2cc(NN)ccc12)[C@@H]1CCCNC1	184
C#CN1CCCC[C@@H](NCc2cc(C(N)=O)c(C)cn2)C1	251
C#CN1CCc2c1ccn2CC(=O)[C@@H]1CNC[C@@H](NC)C1	410